Reaction enthalpies from bond strengths, computed (gas phase, 298.15 K, bond dissociation enthalpies in kcal/mol, machine-learned potential, ±0.5 kcal/mol):

N#CC(O)CC(=O)CBr + Cl -> N#CC(O)CCl + O=CCBr
Broken: C-C in N#CC(O)CC(=O)CBr 85.7, Cl-H in Cl 103.0
Formed: C-Cl in N#CC(O)CCl 84.9, C-H in O=CCBr 88.7
ΔH = 188.7 - 173.6 = 15.1 kcal/mol